Bond dissociation enthalpy by substituent, calculated (isolated molecules, 298.15 K, ±0.6 kcal/mol)

substituent: molecule; product; bond dissociation enthalpy (kcal/mol)
methoxycarbonyl: C=CC(OC(=O)CC(=O)OC)C(N)=O; C=C[CH]C(N)=O + COC(=O)CC([O])=O; 75.3
mercapto: C=CC(OC(=O)CS)C(N)=O; C=C[CH]C(N)=O + [O]C(=O)CS; 71.2
H: C=CC(OC(C)=O)C(N)=O; C=C[CH]C(N)=O + CC([O])=O; 69.7
methylsulfonyl: C=CC(OC(=O)CS(C)(=O)=O)C(N)=O; C=C[CH]C(N)=O + CS(=O)(=O)CC([O])=O; 76.1
methylthio: C=CC(OC(=O)CSC)C(N)=O; C=C[CH]C(N)=O + CSCC([O])=O; 70.1
4-aminophenyl: C=CC(OC(=O)Cc1ccc(N)cc1)C(N)=O; C=C[CH]C(N)=O + Nc1ccc(CC([O])=O)cc1; 72.6
cyclopropyl: C=CC(OC(=O)CC1CC1)C(N)=O; C=C[CH]C(N)=O + [O]C(=O)CC1CC1; 69.9
allyl: C=CCCC(=O)OC(C=C)C(N)=O; C=CCCC([O])=O + C=C[CH]C(N)=O; 71.5
4-chlorophenyl: C=CC(OC(=O)Cc1ccc(Cl)cc1)C(N)=O; C=C[CH]C(N)=O + [O]C(=O)Cc1ccc(Cl)cc1; 72.4

mercapto: CS(=O)(=O)c1cccc(S)n1; CS(=O)(=O)c1cc[c]c(S)n1 + [H]; 114.2
bromo: CS(=O)(=O)c1cccc(Br)n1; CS(=O)(=O)c1cc[c]c(Br)n1 + [H]; 115.0
ethyl: CCc1cccc(S(C)(=O)=O)n1; CCc1[c]ccc(S(C)(=O)=O)n1 + [H]; 113.4
ethynyl: C#Cc1cccc(S(C)(=O)=O)n1; C#Cc1[c]ccc(S(C)(=O)=O)n1 + [H]; 114.6
chloro: CS(=O)(=O)c1cccc(Cl)n1; CS(=O)(=O)c1cc[c]c(Cl)n1 + [H]; 115.2
cyano: CS(=O)(=O)c1cccc(C#N)n1; CS(=O)(=O)c1cc[c]c(C#N)n1 + [H]; 115.3
tert-butyl: CC(C)(C)c1cccc(S(C)(=O)=O)n1; CC(C)(C)c1[c]ccc(S(C)(=O)=O)n1 + [H]; 112.4
trifluoromethyl: CS(=O)(=O)c1cccc(C(F)(F)F)n1; CS(=O)(=O)c1cc[c]c(C(F)(F)F)n1 + [H]; 115.2
vinyl: C=Cc1cccc(S(C)(=O)=O)n1; C=Cc1[c]ccc(S(C)(=O)=O)n1 + [H]; 113.4
hydroxy: CS(=O)(=O)c1cccc(O)n1; CS(=O)(=O)c1cc[c]c(O)n1 + [H]; 115.4
H: 2-methylsulfonylpyridine, CS(=O)(=O)c1ccccn1; CS(=O)(=O)c1cc[c]cn1 + [H]; 113.9
dimethylamino: CN(C)c1cccc(S(C)(=O)=O)n1; CN(C)c1[c]ccc(S(C)(=O)=O)n1 + [H]; 111.7
carboxy: CS(=O)(=O)c1cccc(C(=O)O)n1; CS(=O)(=O)c1cc[c]c(C(=O)O)n1 + [H]; 116.5
fluoro: CS(=O)(=O)c1cccc(F)n1; CS(=O)(=O)c1cc[c]c(F)n1 + [H]; 115.8
benzyl: CS(=O)(=O)c1cccc(Cc2ccccc2)n1; CS(=O)(=O)c1cc[c]c(Cc2ccccc2)n1 + [H]; 113.5
methoxycarbonyl: COC(=O)c1cccc(S(C)(=O)=O)n1; COC(=O)c1[c]ccc(S(C)(=O)=O)n1 + [H]; 115.5
cyclopropyl: CS(=O)(=O)c1cccc(C2CC2)n1; CS(=O)(=O)c1cc[c]c(C2CC2)n1 + [H]; 113.6
acetoxy: CC(=O)Oc1cccc(S(C)(=O)=O)n1; CC(=O)Oc1[c]ccc(S(C)(=O)=O)n1 + [H]; 114.8
hydroxymethyl: CS(=O)(=O)c1cccc(CO)n1; CS(=O)(=O)c1cc[c]c(CO)n1 + [H]; 113.9
carbamoyl: CS(=O)(=O)c1cccc(C(N)=O)n1; CS(=O)(=O)c1cc[c]c(C(N)=O)n1 + [H]; 116.2
nitro: CS(=O)(=O)c1cccc([N+](=O)[O-])n1; CS(=O)(=O)c1cc[c]c([N+](=O)[O-])n1 + [H]; 116.1
acetyl: CC(=O)c1cccc(S(C)(=O)=O)n1; CC(=O)c1[c]ccc(S(C)(=O)=O)n1 + [H]; 115.7
amino: CS(=O)(=O)c1cccc(N)n1; CS(=O)(=O)c1cc[c]c(N)n1 + [H]; 113.5
formyl: CS(=O)(=O)c1cccc(C=O)n1; CS(=O)(=O)c1cc[c]c(C=O)n1 + [H]; 115.8
acetamido: CC(=O)Nc1cccc(S(C)(=O)=O)n1; CC(=O)Nc1[c]ccc(S(C)(=O)=O)n1 + [H]; 114.5
methylsulfonyl: CS(=O)(=O)c1cccc(S(C)(=O)=O)n1; CS(=O)(=O)c1[c]ccc(S(C)(=O)=O)n1 + [H]; 116.5
phenyl: CS(=O)(=O)c1cccc(-c2ccccc2)n1; CS(=O)(=O)c1cc[c]c(-c2ccccc2)n1 + [H]; 112.5
methyl: Cc1cccc(S(C)(=O)=O)n1; Cc1[c]ccc(S(C)(=O)=O)n1 + [H]; 113.4
methylthio: CSc1cccc(S(C)(=O)=O)n1; CSc1[c]ccc(S(C)(=O)=O)n1 + [H]; 114.1
isopropyl: CC(C)c1cccc(S(C)(=O)=O)n1; CC(C)c1[c]ccc(S(C)(=O)=O)n1 + [H]; 113.4
aminomethyl: CS(=O)(=O)c1cccc(CN)n1; CS(=O)(=O)c1cc[c]c(CN)n1 + [H]; 113.6
methoxy: COc1cccc(S(C)(=O)=O)n1; COc1[c]ccc(S(C)(=O)=O)n1 + [H]; 115.3